# Electron affinities of radicals (computed, gas phase, 298.15 K, ±0.5 kcal/mol)

radical,anion,electron affinity (kcal/mol)
CC(C)C1C[N]CCO1,CC(C)C1C[N-]CCO1,21.8
C#CC1CCC[C]1C=O,C#CC1CCC[C-]1C=O,40.0
[C]#CC1CCCC1C=O,[C-]#CC1CCCC1C=O,74.7